Bonds broken and formed (calculated, isolated molecules, 298.15 K, bond dissociation enthalpies in kJ/mol, ±2 kJ/mol):

CCC#CCC(F)(F)F + O → CCC#CCO + FC(F)F; broken C-C in CCC#CCC(F)(F)F 368, O-H in O 496; formed C-O in CCC#CCO 337, C-H in FC(F)F 446; ΔH 864 - 783 = 81 kJ/mol

C#CCC(O)(C#N)CN + ClCl → C#CCC(O)(C#N)C(N)Cl + Cl; broken C-H in C#CCC(O)(C#N)CN 397, Cl-Cl in ClCl 242; formed C-Cl in C#CCC(O)(C#N)C(N)Cl 338, H-Cl in Cl 431; ΔH 639 - 769 = -130 kJ/mol

COCNCC(=O)OC + C → CCNCC(=O)OC + CO; broken C-O in COCNCC(=O)OC 350, C-H in C 438; formed C-C in CCNCC(=O)OC 347, O-H in CO 438; ΔH 788 - 785 = 3 kJ/mol

O=C(O)CC(F)F + S → O=C(O)CC(F)S + F; broken C-F in O=C(O)CC(F)F 506, S-H in S 380; formed C-S in O=C(O)CC(F)S 315, F-H in F 570; ΔH 886 - 885 = 1 kJ/mol